Electron affinities of radicals (computed, isolated molecules, 298.15 K, from a machine-learned potential, ±2 kJ/mol):

radical: anion; electron affinity (kJ/mol)
- COP(=O)(O)O[CH]S(C)(=O)=O: COP(=O)(O)O[CH-]S(C)(=O)=O; 240.6
- [CH2]S(=O)(=O)COP(=O)(O)OC: [CH2-]S(=O)(=O)COP(=O)(O)OC; 305.6
- COP([O])(=O)OC[Si](C)(C)C: COP(=O)([O-])OC[Si](C)(C)C; 413.9
- COP([O])(=O)OCc1ccco1: COP(=O)([O-])OCc1ccco1; 425.5
- COP([O])(=O)OCP(C)C: COP(=O)([O-])OCP(C)C; 430.4
- COP([O])(=O)OCc1ccc(F)cc1: COP(=O)([O-])OCc1ccc(F)cc1; 433.3
- COP([O])(=O)OCSC: COP(=O)([O-])OCSC; 437.8
- COP([O])(=O)OCc1ccc(C(F)(F)F)cc1: COP(=O)([O-])OCc1ccc(C(F)(F)F)cc1; 447.3
- COP([O])(=O)OC[N+](=O)[O-]: COP(=O)([O-])OC[N+](=O)[O-]; 475.7
- COP([O])(=O)OCS(C)(=O)=O: COP(=O)([O-])OCS(C)(=O)=O; 484.0